# Conformers, computed (gas phase, atoms numbered as in the SMILES, hydrogens last, machine-learned potential, ±0.4 kJ/mol)

## C#C/C=C\[C@@H]1C[C@H]1Br

conformer	shape	relative energy (kJ/mol)
1	C3-C4-C5-C6 36°	0.0
2	C3-C4-C5-C6 116°	0.6
3	C3-C4-C5-C6 -74°	3.9

## O=CCNc1cccc(CO)c1

conformer	shape	relative energy (kJ/mol)
1	O1-C2-C3-N4 6°; C2-C3-N4-C5 -161°; C3-N4-C5-C6 162°; C8-C9-C10-O11 138°; C9-C10-O11-H22 -56°	0.0
2	O1-C2-C3-N4 -6°; C2-C3-N4-C5 161°; C3-N4-C5-C6 -164°; C8-C9-C10-O11 129°; C9-C10-O11-H22 -54°	0.1
3	O1-C2-C3-N4 -7°; C2-C3-N4-C5 161°; C3-N4-C5-C6 19°; C8-C9-C10-O11 51°; C9-C10-O11-H22 53°	1.8
4	O1-C2-C3-N4 7°; C2-C3-N4-C5 -159°; C3-N4-C5-C6 -20°; C8-C9-C10-O11 46°; C9-C10-O11-H22 54°	1.9
5	O1-C2-C3-N4 -6°; C2-C3-N4-C5 160°; C3-N4-C5-C6 20°; C8-C9-C10-O11 57°; C9-C10-O11-H22 53°	1.9